**Bonds broken and formed (calculated, isolated molecules, 298.15 K, bond dissociation enthalpies in kcal/mol, ±0.5 kcal/mol)**

CN=C(C)COC + chloromethane (CCl) → methane (C) + CN=C(C)COCCl: ΔH -8.0 kcal/mol
  broken: H-C in CN=C(C)COC 96.7, C-Cl in chloromethane (CCl) 83.6
  formed: H-C in methane (C) 104.7, C-Cl in CN=C(C)COCCl 83.6